Computed reaction thermochemistry (isolated molecules, 298.15 K, from a machine-learned potential, ±3 kJ/mol):

| reaction | type | heat of reaction (kJ/mol) | ΔG (kJ/mol) |
| --- | --- | --- | --- |
| C=CC1C=C(COC)C1 + [H][H] → CCC1C=C(COC)C1 | hydrogenation of the C=C bond | -126.1 | -89.4 |
| C=CC1C=C(COC)C1 + [H][H] → C=CC1CC(COC)C1 | hydrogenation of the C=C bond | -135.5 | -97.0 |
| C=CC1C=C(COC)C1 + Cl → COCC1=CC(CCCl)C1 | addition of hydrogen chloride to the C=C bond | -61.9 | -16.2 |
| C=CC1C=C(COC)C1 + Br → COCC1=CC(CCBr)C1 | addition of hydrogen bromide to the C=C bond | -69.8 | -24.3 |
| C=CC1C=C(c2ccc(OC)cc2)C1 + ClCl → C=CC1C=C(c2ccc(OC)cc2)C1Cl + Cl | chlorination of a saturated carbon | -129.7 | -126.9 |
| C=CC1C=C(c2ccc(OC)cc2)C1 + O[N+](=O)[O-] → C=CC1C=C(c2ccc(OC)c([N+](=O)[O-])c2)C1 + O | nitration of the aromatic ring with nitric acid | -104.3 | -98.5 |
| C=CC1C=C(c2ccc(OC)cc2)C1 + BrBr → COc1ccc(C2=CC(C(Br)CBr)C2)cc1 | addition of bromine to the C=C bond | -125.9 | -75.1 |
| C=CC1C=C(c2ccc(OC)cc2)C1 + ClCl → C=CC1C=C(c2ccc(OC)cc2Cl)C1 + Cl | chlorination of the aromatic ring | -121.5 | -117.8 |
| C=CC1C=CC1 + C → C=C + CC1C=CC1 | exchange of groups with methane | 22.3 | 19.2 |
| C=CC1C=CC1 + BrBr → C=CC1CC(Br)C1Br | addition of bromine to the C=C bond | -147.9 | -101.8 |
| C=CC1C=CC1 + ClCl → C=CC1C=CC1Cl + Cl | chlorination of a saturated carbon | -128.3 | -126.7 |
| C=CC1C=CC1 + BrBr → BrCC(Br)C1C=CC1 | addition of bromine to the C=C bond | -123.6 | -76.5 |
| C=CCC1=CC(CN)C1 + ClCl → C=CCC1=CC(C(N)Cl)C1 + Cl | chlorination of a saturated carbon | -154.7 | -151.4 |
| C=CCC1=CC(CN)C1 + BrBr → C=CCC1(Br)CC(CN)C1Br | addition of bromine to the C=C bond | -146.5 | -96.0 |
| C=CCC1=CC(CN)C1 + C → C=CC + CC1=CC(CN)C1 | exchange of groups with methane | 8.0 | 0.4 |
| C=CCC1=CC(CN)C1 + [H][H] → CCCC1=CC(CN)C1 | hydrogenation of the C=C bond | -127.1 | -90.0 |
| C=CCC1=CC(OC(F)(F)F)C1 + Br → CC(Br)CC1=CC(OC(F)(F)F)C1 | addition of hydrogen bromide to the C=C bond | -83.3 | -35.3 |
| C=CCC1=CC(OC(F)(F)F)C1 + C=CC=C → FC(F)(F)OC1C=C(CC2CC=CCC2)C1 | Diels-Alder reaction with 1,3-butadiene | -170.0 | -105.1 |
| C=CCC1=CC(OC(F)(F)F)C1 + O → C=CCC1(O)CC(OC(F)(F)F)C1 | addition of water to the C=C bond | -72.2 | -20.6 |
| C=CCC1=CC(OC(F)(F)F)C1 + Cl → CC(Cl)CC1=CC(OC(F)(F)F)C1 | addition of hydrogen chloride to the C=C bond | -74.7 | -27.5 |
| C=CCC1C=C(C)C1 + [H][H] → CCCC1C=C(C)C1 | hydrogenation of the C=C bond | -125.1 | -88.9 |
| C=CCC1C=C(C)C1 + ClCl → C=CCC1C=C(C)C1Cl + Cl | chlorination of a saturated carbon | -133.5 | -132.2 |
| C=CCC1C=C(C)C1 + C=CC=C → CC1=CC(CC2CC=CCC2)C1 | Diels-Alder reaction with 1,3-butadiene | -162.8 | -99.9 |
| C=CCC1C=C(C)C1 + O → C=CCC1CC(C)(O)C1 | addition of water to the C=C bond | -65.5 | -16.0 |
| C=CCC1C=C(CCl)C1 + ClCl → C=CC(Cl)C1C=C(CCl)C1 + Cl | chlorination of a saturated carbon | -130.4 | -127.3 |
| C=CCC1C=C(CCl)C1 + O → CC(O)CC1C=C(CCl)C1 | addition of water to the C=C bond | -50.7 | -3.4 |
| C=CCC1C=C(CCl)C1 + C → C=CC + CC1C=C(CCl)C1 | exchange of groups with methane | 11.5 | 2.9 |
| C=CCC1C=C(CCl)C1 + Cl → ClCCCC1C=C(CCl)C1 | addition of hydrogen chloride to the C=C bond | -61.9 | -16.7 |
| CC#CC1=CC(C(F)F)C1 + BrBr → CC#CC1(Br)CC(C(F)F)C1Br | addition of bromine to the C=C bond | -113.4 | -64.6 |
| CC#CC1=CC(C(F)F)C1 + C → CC#CC1=CC(C)C1 + FCF | exchange of groups with methane | 38.6 | 31.4 |
| CC#CC1=CC(C(F)F)C1 + O → CC#CC1CC(C(F)F)C1O | addition of water to the C=C bond | -52.4 | -3.2 |
| CC#CC1=CC(C(F)F)C1 + Br → CC#CC1(Br)CC(C(F)F)C1 | addition of hydrogen bromide to the C=C bond | -65.3 | -18.4 |
| CC#CC1=CC(CCO)C1 + BrBr → CC#CC1(Br)CC(CCO)C1Br | addition of bromine to the C=C bond | -122.9 | -73.7 |
| CC#CC1=CC(CCO)C1 + [H][H] → CC=CC1=CC(CCO)C1 | hydrogenation of the C#C bond to C=C | -169.1 | -128.2 |
| CC#CC1=CC(CCO)C1 → CC#CC1=CC(CC=O)C1 + [H][H] | loss of hydrogen from the alcohol | 68.4 | 32.1 |
| CC#CC1=CC(CCO)C1 + Br → CC#CC1(Br)CC(CCO)C1 | addition of hydrogen bromide to the C=C bond | -69.7 | -23.1 |
| CC#CC1=CC(CO)C1 → CC#CC1=CC(C=O)C1 + [H][H] | loss of hydrogen from the alcohol | 73.1 | 35.3 |
| CC#CC1=CC(CO)C1 + [H][H] → CC#CC1CC(CO)C1 | hydrogenation of the C=C bond | -117.3 | -80.8 |
| CC#CC1=CC(CO)C1 + Cl → CC#CC1(Cl)CC(CO)C1 | addition of hydrogen chloride to the C=C bond | -57.7 | -12.2 |
| CC#CC1=CC(CO)C1 → C=C1C=C(C#CC)C1 + O | loss of water | 26.6 | -20.2 |
| CC#CC1=CC(c2ccccc2)C1 + ClCl → ClCC#CC1=CC(c2ccccc2)C1 + Cl | chlorination of a saturated carbon | -99.7 | -95.3 |
| CC#CC1=CC(c2ccccc2)C1 + Br → CC#CC1CC(c2ccccc2)C1Br | addition of hydrogen bromide to the C=C bond | -77.2 | -31.1 |
| CC#CC1=CC(c2ccccc2)C1 + O → CC#CC1(O)CC(c2ccccc2)C1 | addition of water to the C=C bond | -47.4 | 0.4 |
| CC#CC1=CC(c2ccccc2)C1 + O[N+](=O)[O-] → CC#CC1=CC(c2cccc([N+](=O)[O-])c2)C1 + O | nitration of the aromatic ring with nitric acid | -129.8 | -122.6 |
| CC#CC1=CCC1 + [H][H] → CC=CC1=CCC1 | hydrogenation of the C#C bond to C=C | -169.3 | -128.3 |
| CC#CC1=CCC1 + [H][H] → CC#CC1CCC1 | hydrogenation of the C=C bond | -118.2 | -80.8 |
| CC#CC1=CCC1 + ClCl → CC#CC1=CCC1Cl + Cl | chlorination of a saturated carbon | -127.5 | -125.9 |
| CC#CC1=CCC1 + Br → CC#CC1(Br)CCC1 | addition of hydrogen bromide to the C=C bond | -67.3 | -21.3 |